# Geometry (calculated, gas phase, Å, at the energy minimum)

22
C10H8N2O2
O -2.206 -1.244 -2.361
C -2.538 0.924 1.411
H -3.071 -1.427 -2.748
C -0.001 -0.568 -1.008
C 1.180 -0.232 -0.319
C 3.317 0.512 1.178
C 1.052 0.469 0.901
H -2.290 1.446 2.329
C -2.460 -0.575 -1.213
H -3.170 0.065 1.628
C -1.256 0.498 0.762
C -1.219 -0.214 -0.484
O -3.586 -0.325 -0.865
H 2.587 -1.099 -1.715
N -0.157 0.817 1.412
C 3.550 -0.188 -0.030
N 2.131 0.836 1.641
H 0.057 -1.104 -1.944
H 4.561 -0.414 -0.333
C 2.472 -0.562 -0.783
H -3.114 1.571 0.754
H 4.161 0.815 1.785
SMILES: Cc1nc2ncccc2cc1C(=O)O

32
C14H14N4
C 1.167 -1.530 -0.400
H -0.654 -2.192 2.901
C 0.263 -3.111 1.215
H -4.201 1.291 1.045
N -3.162 2.939 0.193
H 0.085 -4.123 1.549
C -1.111 2.168 0.725
C 2.313 -2.306 -2.386
H 2.855 -2.096 -3.296
H 2.101 -0.257 -1.889
C 0.664 -0.490 0.466
C 1.394 -3.914 -0.843
C 0.936 -2.867 -0.012
C 0.341 1.912 0.928
H -1.682 5.310 -0.033
H 0.548 1.682 1.971
H -1.843 0.413 1.622
H 1.211 -4.937 -0.541
C 2.065 -3.639 -2.009
H -0.201 4.466 -0.492
N -2.070 1.285 1.170
H 0.996 1.010 -0.847
C 1.875 -1.271 -1.593
C -1.288 4.423 -0.528
N 0.024 -0.744 1.591
N 0.888 0.819 0.132
C -1.806 3.187 0.124
H -1.599 4.464 -1.571
C -0.145 -2.046 1.958
C -3.275 1.792 0.821
H 2.412 -4.447 -2.638
H 0.898 2.810 0.668
SMILES: Cc1nc[nH]c1CNc1nccc2ccccc12

35
C11H13F2N7O2
C 1.207 -3.027 -0.276
H -2.904 -3.163 0.867
H 3.100 3.718 -0.595
N 2.524 1.863 0.112
C -2.216 -3.824 0.342
H 3.636 0.272 -0.265
O -3.820 1.469 0.101
N 0.934 3.081 -1.062
F 4.165 2.245 -1.433
H 2.215 -3.241 -0.588
H -2.140 -4.757 0.897
C 3.520 2.754 -0.343
C 1.206 2.012 -0.320
C -3.194 0.592 0.628
C -0.910 1.201 -0.337
C -0.500 -1.914 0.515
N -1.248 -0.844 1.058
H -2.096 -0.502 -0.798
C -1.841 0.078 0.094
H -2.922 -0.725 1.891
N 0.840 -1.815 0.203
H -0.572 4.066 -2.048
H 3.425 0.599 1.327
O -3.623 -0.067 1.700
C -0.877 -3.192 0.202
N 0.347 1.083 0.087
N 2.955 0.560 0.431
H -0.661 -0.317 1.695
H -2.334 2.371 -1.466
C -0.338 3.196 -1.450
H 1.402 -0.975 0.292
H -2.642 -4.056 -0.634
C -1.314 2.265 -1.137
N 0.207 -3.878 -0.302
F 4.470 2.873 0.612
SMILES: Cc1nc[nH]c1N[C@@H](C(=O)O)c1ccnc(N(N)C(F)F)n1

27
C11H7BrClF3N4
C -3.100 0.770 1.755
N 3.701 1.113 -1.517
C 3.041 0.934 -0.359
C 3.041 0.810 -2.625
H -0.786 -0.582 -2.112
N -4.271 -3.714 1.136
H -2.633 -1.322 -0.832
C -2.201 -0.971 0.097
C -3.566 -2.804 1.250
H 4.284 2.222 0.791
C 1.122 0.171 -1.362
F -1.861 1.078 2.153
F -3.850 0.656 2.842
C -0.829 -0.449 -0.010
H 3.555 0.949 -3.567
H 4.555 0.510 1.068
H -0.283 -0.180 0.882
F -3.534 1.791 1.029
Cl -1.555 -1.856 2.693
N -3.229 -0.410 0.986
H 3.108 1.278 1.742
C -0.249 -0.323 -1.209
C 1.735 0.330 -2.601
C -2.661 -1.677 1.350
N 1.798 0.482 -0.244
C 3.785 1.261 0.895
Br 0.882 -0.066 -4.232
SMILES: Cc1ncc(Br)c(/C=C/[C@@H]2[N@](C(F)(F)F)[C@@]2(Cl)C#N)n1